## Reaction enthalpies from bond strengths (calculated, gas phase, 298.15 K, bond dissociation enthalpies in kcal/mol, ±0.6 kcal/mol)

CC(C)c1ccc2cc(N)oc2c1 + hydrogen chloride, Cl -> chloromethane, CCl + CCc1ccc2cc(N)oc2c1
Broken: C-C in CC(C)c1ccc2cc(N)oc2c1 75.3, Cl-H in hydrogen chloride, Cl 103.0
Formed: C-Cl in chloromethane, CCl 83.6, C-H in CCc1ccc2cc(N)oc2c1 86.2
ΔH = 178.3 - 169.8 = 8.5 kcal/mol